# Bonds broken and formed, computed (isolated molecules, 298.15 K, bond dissociation enthalpies in kJ/mol, machine-learned potential, ±2 kJ/mol)

O=C1C=CC=CC1CO + hydrogen bromide, Br -> O=C1C=CC=CC1Br + methanol, CO
Broken: C-C in O=C1C=CC=CC1CO 241.2, Br-H in hydrogen bromide, Br 364.7
Formed: C-Br in O=C1C=CC=CC1Br 154.6, C-H in methanol, CO 401.6
ΔH = 605.9 - 556.2 = 49.7 kJ/mol

O=C1C=CC=CC1OC(F)(F)F + hydrogen chloride, Cl -> O=C1C=CC=CC1(Cl)OC(F)(F)F + hydrogen, [H][H]
Broken: C-H in O=C1C=CC=CC1OC(F)(F)F 279.7, Cl-H in hydrogen chloride, Cl 431.1
Formed: C-Cl in O=C1C=CC=CC1(Cl)OC(F)(F)F 195.4, H-H in hydrogen, [H][H] 435.4
ΔH = 710.8 - 630.8 = 80.0 kJ/mol

O=CC1C=CC=CC1=O + chlorine, ClCl -> hydrogen chloride, Cl + O=CC1(Cl)C=CC=CC1=O
Broken: H-C in O=CC1C=CC=CC1=O 276.9, Cl-Cl in chlorine, ClCl 242.0
Formed: H-Cl in hydrogen chloride, Cl 431.1, C-Cl in O=CC1(Cl)C=CC=CC1=O 190.6
ΔH = 518.9 - 621.7 = -102.8 kJ/mol